**Computed binding of pairs of molecules (gas phase, best geometry found, against the relaxed molecules far apart, from a machine-learned potential, ±0.1 kcal/mol)**

pair	energy gained on contact (kcal/mol)	closest contact
COC=O with Cc1ccccc1	4.2	O···H 2.66 Å